Bonds broken and formed, computed (gas phase, 298.15 K, bond dissociation enthalpies in kJ/mol, machine-learned potential, ±2 kJ/mol):

CC(C)(C)CNC(=O)C(N)CN + O (water) -> CC(C)(C)CNC(=O)O + NCCN: ΔH 10.2 kJ/mol
  broken: C-C in CC(C)(C)CNC(=O)C(N)CN 350.8, O-H in O (water) 496.4
  formed: C-O in CC(C)(C)CNC(=O)O 456.9, C-H in NCCN 380.1

OCCc1ccc(S)o1 + C (methane) -> CCc1ccc(S)o1 + CO (methanol): ΔH 26.9 kJ/mol
  broken: C-C in OCCc1ccc(S)o1 301.6, C-H in C (methane) 438.0
  formed: C-C in CCc1ccc(S)o1 311.1, C-H in CO (methanol) 401.6